## Calculated conformers of NC(=O)[C@H]1C=CCC[C@@H]1Oc1ccccc1 (isolated molecules, atoms numbered as in the SMILES, hydrogens last, machine-learned potential, ±0.1 kcal/mol)

{"conformer": "1", "shape": "H17-N1-C2-O3 176°; N1-C2-C4-C5 -11°; C8-C9-O10-C11 164°; C9-O10-C11-C12 -3°", "relative_energy_kcal_per_mol": 0.00}
{"conformer": "2", "shape": "H17-N1-C2-O3 -166°; N1-C2-C4-C5 174°; C8-C9-O10-C11 79°; C9-O10-C11-C12 4°", "relative_energy_kcal_per_mol": 0.92}
{"conformer": "3", "shape": "H17-N1-C2-O3 -4°; N1-C2-C4-C5 -178°; C8-C9-O10-C11 74°; C9-O10-C11-C12 -122°", "relative_energy_kcal_per_mol": 1.64}
{"conformer": "4", "shape": "H17-N1-C2-O3 173°; N1-C2-C4-C5 69°; C8-C9-O10-C11 164°; C9-O10-C11-C12 -5°", "relative_energy_kcal_per_mol": 2.12}